Computed conformers of Brc1ccc(C2CC2)cc1 (isolated molecules, atoms numbered as in the SMILES, hydrogens last, machine-learned potential, ±0.1 kcal/mol)

conformer,shape,relative energy (kcal/mol)
1,C4-C5-C6-C7 -145°,0.00
2,C4-C5-C6-C7 126°,0.91